# Conformers (calculated, gas phase, atoms numbered as in the SMILES, hydrogens last, ±0.1 kcal/mol)

## O=C(O)c1ccc(C(F)F)cc1

| conformer | shape | energy above the lowest (kcal/mol) |
| --- | --- | --- |
| 1 | O1-C2-O3-H13 0°; O1-C2-C4-C5 -180°; C6-C7-C8-F9 -150° | 0.00 |
| 2 | O1-C2-O3-H13 -172°; O1-C2-C4-C5 -157°; C6-C7-C8-F9 -144° | 6.26 |

## COc1cccnc1-c1ccccc1

| conformer | shape | energy above the lowest (kcal/mol) |
| --- | --- | --- |
| 1 | C1-O2-C3-C4 4°; N7-C8-C9-C10 143° | 0.00 |
| 2 | C1-O2-C3-C4 -104°; N7-C8-C9-C10 -142° | 1.25 |

## C=CN(C(=O)Nc1cccnn1)c1c(C=O)cccc1C(C)(C)C

| conformer | shape | energy above the lowest (kcal/mol) |
| --- | --- | --- |
| 1 | C1-C2-N3-C4 -180°; C2-N3-C4-O5 -3°; N3-C4-N6-C7 171°; C4-N6-C7-C8 12°; C2-N3-C13-C14 -82° | 0.00 |
| 2 | C1-C2-N3-C4 169°; C2-N3-C4-O5 14°; N3-C4-N6-C7 -167°; C4-N6-C7-C8 -20°; C2-N3-C13-C14 77° | 0.00 |
| 3 | C1-C2-N3-C4 -171°; C2-N3-C4-O5 -19°; N3-C4-N6-C7 173°; C4-N6-C7-C8 12°; C2-N3-C13-C14 -74° | 1.45 |
| 4 | C1-C2-N3-C4 -174°; C2-N3-C4-O5 150°; N3-C4-N6-C7 178°; C4-N6-C7-C8 -12°; C2-N3-C13-C14 -74° | 4.33 |
| 5 | C1-C2-N3-C4 -168°; C2-N3-C4-O5 -169°; N3-C4-N6-C7 -177°; C4-N6-C7-C8 23°; C2-N3-C13-C14 -86° | 4.55 |